Isomers of C9H11FN2O3S, computed (gas phase, 298.15 K, ±0.011 eV)

| isomer | enthalpy above the lowest of these (eV) |
| --- | --- |
| CCO[C@](O)(/C=C/F)Cc1nnc(C=O)s1 | 0.000 |
| CCO[C@](O)(/C=C\F)Cc1nnc(C=O)s1 | 0.033 |